Enthalpies of isomers (calculated, isolated molecules, 298.15 K):

**C9H13N (±1.9 kJ/mol)**

isomer: ΔH relative to the lowest isomer listed (kJ/mol)
CC[C@H](C)c1ccncc1: 0.0
C#CCCC(=N)C1CCC1: 270.1
CC#CC(=N)CC1CCC1: 257.7
C=C(/C=C/C#CC)N(C)C: 284.6

**C12H12F2N6OS (±1.3 kJ/mol)**

CC(C)[C@H](O)c1n[nH]c(C(F)F)c1/N=C/c1snnc1C#N: 0.0
CC(C)[C@H](O)c1n[nH]c(C(F)F)c1/N=C\c1snnc1C#N: 18.2

**C6H11NO4S (±0.9 kJ/mol)**

COCCC(=O)/N=C\S(C)(=O)=O: 6.1
COCCC(=O)/N=C/S(C)(=O)=O: 0.0

**C10H17N10O2PS (±1.4 kJ/mol)**

CS[C@H](Nc1nnn(P(C)C)n1)c1nnc(C(=O)O[C@@H]2N[C@H]2N)[nH]1: 0.3
CS[C@H](Nc1nnn(P(C)C)n1)c1nnc(C(=O)O[C@H]2N[C@@H]2N)[nH]1: 0.1
CS[C@H](Nc1nnn(P(C)C)n1)c1nnc(C(=O)O[C@H]2N[C@H]2N)[nH]1: 4.5
CS[C@H](Nc1nnn(P(C)C)n1)c1nnc(C(=O)O[C@@H]2N[C@@H]2N)[nH]1: 0.0